**Geometry and vibrations, computed (isolated molecules, Å, at the energy minimum)**

**CS[C@@H](c1cccnc1)[C@@H]1CSC[C@@H]1N, C11H16N2S2**

Harmonic vibrations (cm^-1): 36, 42, 54, 66, 98, 130, 143, 168, 193, 218, 241, 252, 258, 309, 333, 399, 405, 495, 533, 552, 614, 645, 662, 726, 730, 744, 756, 795, 829, 846, 864, 871, 898, 943, 946, 973, 977, 979, 1005, 1006, 1043, 1058, 1060, 1080, 1101, 1124, 1137, 1173, 1200, 1208, 1228, 1240, 1255, 1262, 1281, 1296, 1307, 1348, 1356, 1368, 1389, 1424, 1456, 1474, 1488, 1490, 1499, 1514, 1619, 1637, 1660, 3028, 3042, 3058, 3059, 3066, 3086, 3122, 3129, 3131, 3146, 3152, 3174, 3182, 3206, 3486, 3587
Zero-point energy: 161.8 kcal/mol
Entropy at 298.15 K (vibrations below 60 cm^-1 counted as 60): 523.7 J/(mol K)
Rotational constants (GHz): 0.698, 0.348, 0.269

31
C11H16N2S2
H -1.2060 -3.2602 0.3790
N 1.5520 -1.0335 -2.3676
H 1.6206 0.6866 0.5390
C -0.8904 -2.8700 1.3444
C -0.0466 -0.5868 0.0520
H -0.4124 -1.0846 -0.8479
H -0.0853 1.2009 -1.9256
C -2.4237 0.2311 0.0981
N -3.4711 0.9014 0.5899
H -0.0458 0.8550 2.4033
H 3.8193 0.4174 -2.3969
H -0.6384 -3.7000 1.9998
C -1.1665 0.1852 0.6940
C -2.0689 1.5880 2.4120
H 1.3875 -0.3396 -3.0889
C 0.6641 1.5059 -1.1947
C 2.1813 -0.4052 -1.2109
H -4.1380 2.1053 2.1146
H 2.6707 -1.1855 -0.6286
H 2.1682 -1.7288 -2.7646
C -3.2819 1.5674 1.7284
C 3.1742 0.6989 -1.5674
C 1.1225 0.3089 -0.3596
S 0.5979 -1.8750 1.1654
C -0.9977 0.8824 1.8892
H -1.6946 -2.2903 1.7928
H -2.5960 -0.3056 -0.8285
H 0.2446 2.2991 -0.5820
H 3.7890 0.9671 -0.7092
H -1.9757 2.1420 3.3349
S 2.1471 2.1225 -2.0645

**CS[C@@H](c1cccnc1)[C@H]1CSC[C@@H]1N, C11H16N2S2**

Harmonic vibrations (cm^-1): 36, 45, 56, 71, 98, 126, 148, 169, 195, 227, 246, 266, 296, 311, 334, 405, 418, 494, 535, 558, 618, 640, 669, 716, 729, 738, 764, 795, 830, 848, 867, 880, 906, 924, 946, 972, 979, 984, 990, 1006, 1042, 1049, 1062, 1071, 1088, 1131, 1139, 1182, 1189, 1207, 1224, 1239, 1250, 1265, 1272, 1305, 1310, 1322, 1357, 1362, 1384, 1426, 1458, 1474, 1490, 1491, 1502, 1514, 1619, 1637, 1666, 3035, 3042, 3057, 3061, 3075, 3083, 3119, 3130, 3134, 3144, 3148, 3176, 3186, 3207, 3489, 3577
Zero-point energy: 161.9 kcal/mol
Entropy at 298.15 K (vibrations below 60 cm^-1 counted as 60): 520.2 J/(mol K)
Rotational constants (GHz): 0.673, 0.375, 0.300

31
C11H16N2S2
S 1.1637 -0.3396 -2.2905
H -1.4048 -0.3263 1.2685
C -0.3311 -1.3994 -0.2857
C -0.9847 -1.3177 1.0987
H -2.4733 3.2246 -1.0389
H -1.2838 4.5603 0.6844
C 0.1419 -1.5895 2.0983
H -0.2939 -3.5578 -0.4912
H 1.9607 1.9274 -2.0664
H -2.6397 -2.1069 1.9869
S 1.1268 -2.9410 1.3714
C 0.3996 -2.7423 -0.2961
H 0.7683 -0.7094 2.2429
N 0.1754 3.1580 1.0323
H 1.5340 1.6239 1.2169
N -2.0815 -2.2778 1.1613
C -1.0938 1.5798 -0.8935
H 3.2035 0.7388 -1.5954
H 1.5354 -0.3780 0.0649
H -1.1174 -1.3928 -1.0436
C 0.0492 1.1121 -0.2457
H 2.8179 0.9926 -3.3059
H -0.2485 -1.9054 3.0634
H 1.1944 -2.7721 -1.0367
H -1.7148 -3.2186 1.2539
C -1.5902 2.8284 -0.5589
C 0.6363 1.9473 0.6999
C -0.9229 3.5786 0.4068
C 0.6406 -0.2363 -0.5478
H -1.5725 0.9766 -1.6536
C 2.4053 0.9625 -2.3006